**Calculated enthalpies of isomers (isolated molecules, 298.15 K)**

C5H7ClO2 (±0.18 kcal/mol):

isomer: enthalpy above the lowest of these (kcal/mol)
- CC(=O)O/C=C\CCl: 0.0
- CC(=O)O/C=C/CCl: 0.0

C7H9NO2 (±0.2 kcal/mol):

- C#CCC(=O)/C=C(/O)CN: 4.8
- C#CCC(=O)/C=C(\O)CN: 0.0

C15H25O2P (±0.3 kcal/mol):

- CP(C)[C@H]1C[C@H]1OCCCC(=O)[C@@]12CCC[C@@H]1C2: 0.7
- CP(C)[C@H]1C[C@H]1OCCCC(=O)[C@]12CCC[C@H]1C2: 0.0

C4H7NOS (±0.17 kcal/mol):

- C[S@](=O)/C=C\C=N: 1.8
- C[S@](=O)/C=C/C=N: 0.0

C12H22F2N2 (±0.3 kcal/mol):

- C[C@H]1CC[C@]2(C(F)F)CC[C@H](N)C[C@@H]2NC1: 4.5
- C[C@H]1CC[C@@]2(C(F)F)CC[C@H](N)C[C@H]2NC1: 2.1
- C[C@H]1CC[C@]2(C(F)F)CC[C@H](N)C[C@H]2NC1: 1.6
- C[C@H]1CC[C@]2(C(F)F)CC[C@@H](N)C[C@H]2NC1: 0.0

C10H10F3NO3 (±0.7 kcal/mol):

- COc1ccc(/C(COC(F)(F)F)=N/O)cc1: 51.4
- COc1ccc(C/C(=N\O)OC(F)(F)F)cc1: 50.9
- O=C(COC(F)(F)F)C[C@H](O)c1ccncc1: 13.3
- O=C(COC(F)(F)F)NCOc1ccccc1: 4.1
- CC(=O)O[C@H](COC(F)(F)F)c1ccncc1: 0.8
- Nc1ccc(COC(=O)COC(F)(F)F)cc1: 0.0